Geometry (computed, isolated molecules, Å, at the energy minimum)

36
C13H18N2O3
C -1.707 1.528 -2.604
H 0.989 -4.503 2.530
C -0.391 0.434 -0.901
H 0.230 2.723 2.816
H -3.367 0.705 -3.400
H -0.816 3.301 -3.456
H 1.519 1.359 -0.444
H -2.302 -0.256 -1.544
H 2.523 -4.542 1.644
C -0.703 2.491 -2.751
C 0.864 -3.335 0.682
C 0.790 -0.724 0.804
H 1.210 3.156 -2.077
H 1.518 -3.147 -0.171
N -2.918 2.244 -4.580
H 0.220 1.512 4.110
H 1.716 -0.695 0.223
C 0.685 -2.052 1.520
H -2.028 2.121 -5.053
C -1.540 0.502 -1.677
H -1.326 2.088 3.420
O 1.927 0.809 2.263
C 0.617 1.390 -1.034
C 1.646 -3.940 1.869
O -0.321 0.811 2.231
O -0.337 -0.623 -0.038
N -2.900 1.593 -3.329
C 0.437 2.408 -1.966
C -0.289 1.855 3.212
H 2.810 -2.086 2.018
H -0.250 -2.081 2.080
C 1.876 -2.505 2.393
H 1.817 -2.328 3.464
C 0.880 0.395 1.830
H -0.033 -3.842 0.338
H -3.050 3.233 -4.423
SMILES: COC(=O)[C@H](Oc1cccc(NN)c1)C1CCC1